Computed conformers of C=C(C)/C=C/[C@@H](N)O (isolated molecules, atoms numbered as in the SMILES, hydrogens last, machine-learned potential, ±0.4 kJ/mol)

conformer,shape,energy above the lowest (kJ/mol)
1,C1-C2-C4-C5 -180°; C4-C5-C6-N7 -138°; C5-C6-N7-H17 57°; C5-C6-O8-H19 -57°,0.00
2,C1-C2-C4-C5 -180°; C4-C5-C6-N7 113°; C5-C6-N7-H17 -71°; C5-C6-O8-H19 -166°,2.55
3,C1-C2-C4-C5 -180°; C4-C5-C6-N7 -117°; C5-C6-N7-H17 -79°; C5-C6-O8-H19 -163°,3.47
4,C1-C2-C4-C5 -180°; C4-C5-C6-N7 126°; C5-C6-N7-H17 179°; C5-C6-O8-H19 62°,11.50
5,C1-C2-C4-C5 -38°; C4-C5-C6-N7 128°; C5-C6-N7-H17 60°; C5-C6-O8-H19 53°,14.30

19
C=C(C)/C=C/[C@@H](N)O conformer 1, 0.00 kJ/mol
C 2.5009 0.7954 1.2357
C 1.1802 0.7978 1.0026
C 0.2861 1.8674 1.5544
C 0.5897 -0.2666 0.1930
C -0.7100 -0.3632 -0.1113
C -1.3012 -1.4579 -0.9541
N -2.2663 -0.8747 -1.8537
O -0.3130 -2.2593 -1.5855
H 2.9683 1.5676 1.8304
H 3.1356 0.0167 0.8353
H 0.8603 2.5876 2.1323
H -0.2282 2.3990 0.7528
H -0.4803 1.4377 2.2003
H 1.2702 -1.0305 -0.1660
H -1.4219 0.3667 0.2525
H -1.8355 -2.1637 -0.3167
H -1.8351 -0.1595 -2.4256
H -2.6422 -1.5850 -2.4668
H 0.2425 -1.6754 -2.1097

19
C=C(C)/C=C/[C@@H](N)O conformer 2, 2.55 kJ/mol
C 0.9823 1.1994 -2.5377
C 0.1210 0.6852 -1.6476
C -1.3595 0.7016 -1.8845
C 0.6263 0.0864 -0.4143
C -0.1274 -0.4607 0.5461
C 0.4419 -1.0205 1.8111
N 0.0886 -0.2817 3.0136
O -0.0523 -2.3351 1.9427
H 2.0484 1.1787 -2.3575
H 0.6390 1.6437 -3.4611
H -1.7620 -0.3117 -1.8975
H -1.8752 1.2452 -1.0919
H -1.5902 1.1765 -2.8351
H 1.7051 0.0922 -0.2895
H -1.2078 -0.5053 0.4603
H 1.5349 -1.0176 1.7469
H 0.5681 0.6092 3.0288
H -0.9067 -0.0896 3.0164
H 0.1255 -2.5957 2.8509

19
C=C(C)/C=C/[C@@H](N)O conformer 3, 3.47 kJ/mol
C 0.9446 -1.7691 2.1219
C 0.0598 -1.0950 1.3727
C -1.3822 -0.9858 1.7695
C 0.5043 -0.4524 0.1377
C -0.2842 0.2521 -0.6823
C 0.1832 0.9355 -1.9331
N 0.0448 2.3847 -1.8997
O 1.5364 0.6159 -2.1503
H 0.6492 -2.2572 3.0399
H 1.9815 -1.8431 1.8241
H -1.6740 0.0575 1.8981
H -1.5652 -1.5106 2.7039
H -2.0303 -1.4111 1.0022
H 1.5484 -0.5653 -0.1245
H -1.3378 0.3825 -0.4626
H -0.4266 0.5896 -2.7758
H -0.9093 2.6625 -2.0842
H 0.2998 2.7363 -0.9851
H 1.8576 1.2731 -2.7725

19
C=C(C)/C=C/[C@@H](N)O conformer 4, 11.50 kJ/mol
C -2.9156 -0.3286 -0.2087
C -1.7022 -0.2999 0.3613
C -1.5113 -0.5490 1.8275
C -0.5247 -0.0203 -0.4585
C 0.7358 0.0317 -0.0097
C 1.9046 0.3011 -0.9035
N 2.6716 1.4118 -0.3873
O 2.8153 -0.7884 -0.9080
H -3.0384 -0.1458 -1.2676
H -3.8045 -0.5345 0.3703
H -0.8443 -1.3954 1.9947
H -1.0604 0.3172 2.3128
H -2.4631 -0.7585 2.3093
H -0.7100 0.1567 -1.5143
H 0.9817 -0.1344 1.0323
H 1.5409 0.4606 -1.9292
H 3.4702 1.5786 -0.9858
H 2.1049 2.2486 -0.3787
H 2.3496 -1.5514 -1.2571